## Bond strengths, calculated (isolated molecules, 298.15 K, machine-learned potential, ±0.02 eV)

### C=CC=CO[Si](C)(C)C

| bond | radicals formed | bond dissociation enthalpy (eV) |
| --- | --- | --- |
| C-C | [CH]=C + [CH]=CO[Si](C)(C)C | 5.082 |
| C-H | [CH]=CC=CO[Si](C)(C)C + [H] | 4.839 |
| C-O | [CH]=CC=C + C[Si](C)(C)[O] | 4.838 |
| C-H | C=CC=[C]O[Si](C)(C)C + [H] | 4.639 |
| C-H | C=C[C]=CO[Si](C)(C)C + [H] | 4.518 |
| C-H | C=[C]C=CO[Si](C)(C)C + [H] | 4.414 |
| C-H | [CH2][Si](C)(C)OC=CC=C + [H] | 4.394 |
| C-Si | C=CC=CO[Si](C)C + [CH3] | 4.097 |
| O-Si | C=CC=C[O] + C[Si](C)C | 3.930 |

### C=CCC=CO[Si](C)(C)C

| bond | radicals formed | bond dissociation enthalpy (eV) |
| --- | --- | --- |
| C-H | [CH]=CCC=CO[Si](C)(C)C + [H] | 4.820 |
| C-O | [CH]=CCC=C + C[Si](C)(C)[O] | 4.802 |
| C-H | C=CC[C]=CO[Si](C)(C)C + [H] | 4.768 |
| C-H | C=[C]CC=CO[Si](C)(C)C + [H] | 4.659 |
| C-H | C=CCC=[C]O[Si](C)(C)C + [H] | 4.608 |
| C-H | [CH2][Si](C)(C)OC=CCC=C + [H] | 4.390 |
| O-Si | C=CCC=C[O] + C[Si](C)C | 4.212 |
| C-Si | C=CCC=CO[Si](C)C + [CH3] | 4.091 |
| C-C | [CH2]C=C + [CH]=CO[Si](C)(C)C | 3.782 |
| C-C | [CH]=C + [CH2]C=CO[Si](C)(C)C | 3.649 |
| C-H | C=C[CH]C=CO[Si](C)(C)C + [H] | 3.301 |

### C=CO[Si](C)(C)C

| bond | radicals formed | bond dissociation enthalpy (eV) |
| --- | --- | --- |
| C-H | [CH]=CO[Si](C)(C)C + [H] | 4.873 |
| C-O | [CH]=C + C[Si](C)(C)[O] | 4.784 |
| C-H | C=[C]O[Si](C)(C)C + [H] | 4.598 |
| C-H | [CH2][Si](C)(C)OC=C + [H] | 4.385 |
| O-Si | C=C[O] + C[Si](C)C | 4.315 |
| C-Si | C=CO[Si](C)C + [CH3] | 4.079 |